Calculated enthalpies of isomers (isolated molecules, 298.15 K)

C10H7ClO3 (±0.6 kcal/mol)

isomer	relative enthalpy (kcal/mol)
CC(=O)C(=O)C(=O)c1ccc(Cl)cc1	12.0
O=C=C(CC(=O)O)c1ccc(Cl)cc1	3.2
CC(=O)Oc1ccc2cc(Cl)oc2c1	1.4
COC(=O)c1cc2ccc(Cl)cc2o1	0.0

C10H20N2O3S (±0.7 kcal/mol)

isomer	relative enthalpy (kcal/mol)
O=S(=O)(NC1CCNCC1)[C@@H]1CCCCO1	29.0
CC(=O)N[C@@H]1CC[C@H]([C@@H](C)CS(N)(=O)=O)C1	0.0

C13H19F3N2O3S (±0.3 kcal/mol)

isomer	relative enthalpy (kcal/mol)
CO[C@@]1(C(F)(F)F)CNC[C@@]2(O[C@H](C)C#N)COCC[C@@]21S	7.2
CO[C@@]1(C(F)(F)F)CNC[C@@]2(O[C@@H](C)C#N)COCC[C@@]21S	4.5
CO[C@@]1(C(F)(F)F)CNC[C@@]2(O[C@H](C)C#N)COCC[C@]21S	1.8
CO[C@@]1(C(F)(F)F)CNC[C@]2(O[C@@H](C)C#N)COCC[C@@]21S	0.0